Conformers (calculated, gas phase, atoms numbered as in the SMILES, hydrogens last, machine-learned potential, ±0.1 kcal/mol)

C[S@](=O)C(O)(O)CCO:

conformer: shape, ΔE (kcal/mol)
- 1: C1-S2-C4-O5 57°; S2-C4-O5-H13 85°; S2-C4-O6-H14 104°; S2-C4-C7-C8 -56°; C4-C7-C8-O9 -39°; hydrogen bond O5-H···O9 1.85 Å; hydrogen bond O9-H···O3 1.84 Å, 0.00
- 2: C1-S2-C4-O5 176°; S2-C4-O5-H13 -87°; S2-C4-O6-H14 -83°; S2-C4-C7-C8 53°; C4-C7-C8-O9 37°; hydrogen bond O5-H···O9 1.88 Å; hydrogen bond O9-H···O3 1.83 Å, 0.47
- 3: C1-S2-C4-O5 70°; S2-C4-O5-H13 30°; S2-C4-O6-H14 -63°; S2-C4-C7-C8 -61°; C4-C7-C8-O9 69°; hydrogen bond O5-H···O3 1.87 Å, 0.74
- 4: C1-S2-C4-O5 65°; S2-C4-O5-H13 36°; S2-C4-O6-H14 -59°; S2-C4-C7-C8 -169°; C4-C7-C8-O9 77°; hydrogen bond O5-H···O3 2.00 Å; hydrogen bond O9-H···O6 2.07 Å, 1.71
- 5: C1-S2-C4-O5 -46°; S2-C4-O5-H13 -162°; S2-C4-O6-H14 30°; S2-C4-C7-C8 -65°; C4-C7-C8-O9 74°; hydrogen bond O6-H···O3 1.97 Å; hydrogen bond O9-H···O3 1.94 Å, 2.63

C[S@](=O)C(O)(O)C[N+](=O)[O-]:

- 1: C1-S2-C4-O5 -47°; S2-C4-O5-H14 -162°; S2-C4-O6-H15 30°; S2-C4-C7-N8 -172°; C4-C7-N8-O9 -54°; hydrogen bond O5-H···O9 1.96 Å; hydrogen bond O6-H···O3 1.96 Å, 0.00
- 2: C1-S2-C4-O5 -167°; S2-C4-O5-H14 -61°; S2-C4-O6-H15 28°; S2-C4-C7-N8 -60°; C4-C7-N8-O9 56°; hydrogen bond O6-H···O3 1.82 Å, 0.09
- 3: C1-S2-C4-O5 -43°; S2-C4-O5-H14 -89°; S2-C4-O6-H15 26°; S2-C4-C7-N8 66°; C4-C7-N8-O9 -134°; hydrogen bond O5-H···O10 1.89 Å; hydrogen bond O6-H···O3 1.88 Å, 0.53
- 4: C1-S2-C4-O5 4°; S2-C4-O5-H14 102°; S2-C4-O6-H15 -15°; S2-C4-C7-N8 73°; C4-C7-N8-O9 138°; hydrogen bond O6-H···O3 1.70 Å, 0.54
- 5: C1-S2-C4-O5 22°; S2-C4-O5-H14 -178°; S2-C4-O6-H15 -37°; S2-C4-C7-N8 -169°; C4-C7-N8-O9 136°; hydrogen bond O5-H···O10 2.01 Å; hydrogen bond O6-H···O3 1.95 Å, 2.30

C[S@](=O)C(O)(O)Cc1ccc([N+](=O)[O-])cc1:

- 1: C1-S2-C4-O5 143°; S2-C4-O5-H20 -27°; S2-C4-O6-H21 87°; S2-C4-C7-C8 61°; C4-C7-C8-C9 -102°; hydrogen bond O5-H···O3 1.84 Å, 0.00
- 2: C1-S2-C4-O5 -178°; S2-C4-O5-H20 -56°; S2-C4-O6-H21 38°; S2-C4-C7-C8 -49°; C4-C7-C8-C9 -64°; hydrogen bond O6-H···O3 2.01 Å, 0.06
- 3: C1-S2-C4-O5 -175°; S2-C4-O5-H20 -63°; S2-C4-O6-H21 36°; S2-C4-C7-C8 -176°; C4-C7-C8-C9 -91°; hydrogen bond O6-H···O3 1.99 Å, 0.46
- 4: C1-S2-C4-O5 74°; S2-C4-O5-H20 29°; S2-C4-O6-H21 -174°; S2-C4-C7-C8 178°; C4-C7-C8-C9 -96°; hydrogen bond O5-H···O3 1.92 Å, 1.05

C[S@](=O)CC(O)(O)C(=O)O:

- 1: C1-S2-C4-C5 170°; S2-C4-C5-O6 34°; C4-C5-O6-H16 168°; C4-C5-O7-H17 134°; C4-C5-C8-O9 -131°; hydrogen bond O7-H···O9 1.90 Å; hydrogen bond O10-H···O3 1.61 Å, 0.00
- 2: C1-S2-C4-C5 73°; S2-C4-C5-O6 -165°; C4-C5-O6-H16 -131°; C4-C5-O7-H17 -165°; C4-C5-C8-O9 127°; hydrogen bond O6-H···O9 1.88 Å; hydrogen bond O10-H···O3 1.58 Å, 0.57
- 3: C1-S2-C4-C5 162°; S2-C4-C5-O6 57°; C4-C5-O6-H16 -170°; C4-C5-O7-H17 43°; C4-C5-C8-O9 -46°; hydrogen bond O7-H···O3 1.78 Å; hydrogen bond O10-H···O7 1.89 Å, 1.69
- 4: C1-S2-C4-C5 165°; S2-C4-C5-O6 -69°; C4-C5-O6-H16 46°; C4-C5-O7-H17 165°; C4-C5-C8-O9 -144°; hydrogen bond O6-H···O3 1.86 Å, 1.96
- 5: C1-S2-C4-C5 77°; S2-C4-C5-O6 -69°; C4-C5-O6-H16 177°; C4-C5-O7-H17 -44°; C4-C5-C8-O9 -8°; hydrogen bond O7-H···O3 1.77 Å, 2.06